Conformers, calculated (gas phase, atoms numbered as in the SMILES, hydrogens last, from a machine-learned potential, ±0.004 eV)

C[C@@H](O)CC#N:

conformer  shape                                  energy above the lowest (eV)
1          C1-C2-O3-H11 -175°; C1-C2-C4-C5 -178°  0.000
2          C1-C2-O3-H11 57°; C1-C2-C4-C5 -63°     0.012
3          C1-C2-O3-H11 -54°; C1-C2-C4-C5 63°     0.030
4          C1-C2-O3-H11 -167°; C1-C2-C4-C5 65°    0.049
5          C1-C2-O3-H11 -70°; C1-C2-C4-C5 173°    0.075

CC(C)[C@@](O)(C#N)CC(N)=O:

conformer  shape                                                                                                                            energy above the lowest (eV)
1          C1-C2-C4-O5 -179°; C2-C4-O5-H19 -165°; C2-C4-C8-C9 178°; C4-C8-C9-N10 138°; C8-C9-N10-H22 -11°; hydrogen bond O5-H···O11 1.84 Å  0.000
2          C1-C2-C4-O5 62°; C2-C4-O5-H19 -167°; C2-C4-C8-C9 -179°; C4-C8-C9-N10 137°; C8-C9-N10-H22 -176°; hydrogen bond O5-H···O11 1.86 Å  0.023
3          C1-C2-C4-O5 -58°; C2-C4-O5-H19 -76°; C2-C4-C8-C9 60°; C4-C8-C9-N10 -144°; C8-C9-N10-H22 -175°; hydrogen bond O5-H···O11 1.91 Å   0.053
4          C1-C2-C4-O5 176°; C2-C4-O5-H19 57°; C2-C4-C8-C9 50°; C4-C8-C9-N10 68°; C8-C9-N10-H22 -174°; hydrogen bond N10-H···O5 2.20 Å      0.111
5          C1-C2-C4-O5 -60°; C2-C4-O5-H19 57°; C2-C4-C8-C9 -51°; C4-C8-C9-N10 -79°; C8-C9-N10-H22 11°                                       0.156

C#C/C=N\Cc1ccc(C)cc1:

conformer  shape                                energy above the lowest (eV)
1          C3-N4-C5-C6 -107°; N4-C5-C6-C7 104°  0.000
2          C3-N4-C5-C6 -110°; N4-C5-C6-C7 112°  0.002
3          C3-N4-C5-C6 116°; N4-C5-C6-C7 58°    0.003
4          C3-N4-C5-C6 174°; N4-C5-C6-C7 -91°   0.056

NCC(=O)CCO:

conformer  shape                                                                                                                      energy above the lowest (eV)
1          H8-N1-C2-C3 -58°; N1-C2-C3-O4 -1°; C2-C3-C5-C6 174°; C3-C5-C6-O7 64°; C5-C6-O7-H16 -66°; hydrogen bond O7-H···O4 2.16 Å    0.000
2          H8-N1-C2-C3 -151°; N1-C2-C3-O4 17°; C2-C3-C5-C6 -167°; C3-C5-C6-O7 -65°; C5-C6-O7-H16 64°; hydrogen bond O7-H···O4 2.14 Å  0.030
3          H8-N1-C2-C3 -151°; N1-C2-C3-O4 18°; C2-C3-C5-C6 -174°; C3-C5-C6-O7 62°; C5-C6-O7-H16 -70°; hydrogen bond O7-H···O4 2.22 Å  0.033
4          H8-N1-C2-C3 -79°; N1-C2-C3-O4 151°; C2-C3-C5-C6 -176°; C3-C5-C6-O7 62°; C5-C6-O7-H16 -67°; hydrogen bond O7-H···O4 2.17 Å  0.079
5          H8-N1-C2-C3 -57°; N1-C2-C3-O4 0°; C2-C3-C5-C6 -180°; C3-C5-C6-O7 180°; C5-C6-O7-H16 -180°                                  0.108

CN(c1cn[nH]c1)[C@@H]1CC[C@@H]2CNCC[C@@H]21:

conformer  shape                                                                       energy above the lowest (eV)
1          C1-N2-C3-C4 -75°; C1-N2-C8-C9 178°; C10 on C11 axial; C8 on C16 equatorial  0.000
2          C1-N2-C3-C4 -17°; C1-N2-C8-C9 48°; C10 on C11 axial; C8 on C16 equatorial   0.066
3          C1-N2-C3-C4 63°; C1-N2-C8-C9 -49°                                           0.143
4          C1-N2-C3-C4 -157°; C1-N2-C8-C9 -177°                                        0.164

CN(c1cn[nH]c1)[C@@H]1CC[C@H]2CNCC[C@@H]21:

conformer  shape                                                                           energy above the lowest (eV)
1          C1-N2-C3-C4 175°; C1-N2-C8-C9 57°; C10 on C11 equatorial; C8 on C16 equatorial  0.000
2          C1-N2-C3-C4 -16°; C1-N2-C8-C9 56°; C10 on C11 equatorial; C8 on C16 equatorial  0.028
3          C1-N2-C3-C4 179°; C1-N2-C8-C9 57°; C10 on C11 equatorial; C8 on C16 equatorial  0.030